# Computed tautomeric equilibria (gas phase, 298.15 K, from a machine-learned potential, ±1.5 kJ/mol)

tautomer A: tautomer B; ΔH (A to B) (kJ/mol); ΔG (A to B) (kJ/mol)
C=C(O)COC(C)=O: CC(=O)COC(C)=O; -40.5; -45.2
C=C(O)OC=C(C)O: CC(=O)COC(C)=O; -144.0; -147.9
C=C(O)COC(=C)O: CC(=O)COC(C)=O; -159.0; -163.2
CC(=O)OC=C(C)O: CC(=O)COC(C)=O; -37.3; -38.2
C=C(O)CCO[SiH3]: CC(=O)CCO[SiH3]; -43.6; -47.3
CC(O)=CCO[SiH3]: CC(=O)CCO[SiH3]; -36.2; -38.2